Calculated geometry (isolated molecules, Å, at the energy minimum)

44
C15H22N4O2S
C 0.776 -2.134 -2.659
N -0.528 3.384 0.805
N 0.126 2.262 0.535
H -3.982 0.365 2.672
C -3.811 3.663 3.080
H -4.887 3.605 3.228
H 0.791 1.154 -1.644
C 1.900 -2.755 -1.835
C -2.164 2.248 1.977
H 0.702 -1.395 -6.068
C 1.289 -1.765 -4.044
C 0.306 -1.877 -5.179
H -3.171 0.882 4.161
H 3.290 -1.115 -0.108
C 2.565 -1.200 1.885
C -1.521 1.035 1.759
H 2.116 0.095 -2.064
C 1.182 0.148 -1.499
O 0.290 -0.026 0.764
H -0.483 -1.186 -1.204
C 0.166 -0.873 -2.022
H 0.130 -2.934 -5.385
C -3.840 1.200 3.356
N -3.335 2.359 2.652
H -0.655 -1.440 -4.906
H 2.061 0.914 0.291
H 1.687 -1.303 2.511
H 4.661 -0.980 1.826
H 2.064 -3.786 -2.146
H -4.805 1.451 3.786
H -0.032 -2.859 -2.780
N -1.631 3.406 1.497
H -0.478 -0.390 -2.760
O 2.425 -1.377 -4.220
H -1.866 0.084 2.132
H 3.901 -1.087 3.507
H -3.588 4.400 2.319
H 2.830 -2.217 -2.016
S 1.617 -2.805 -0.052
C 1.505 0.027 -0.014
C 3.772 -1.083 2.434
C -0.362 1.115 1.008
C 2.328 -1.188 0.405
H -3.341 3.978 4.015
SMILES: C=C[C@H]1SC[C@H](C(C)=O)CC[C@H]1Oc1cc(N(C)C)nnn1

13
C4H3F3O3
F 2.724 2.125 0.468
F 0.746 2.680 -0.174
C -1.675 -1.830 -0.550
O 2.143 -0.299 -0.360
H -2.306 -1.177 -1.146
C 1.443 1.804 0.545
C -0.232 -0.107 0.008
O -1.130 0.564 0.441
C 1.224 0.370 0.011
H -1.595 -2.811 -1.000
H -2.071 -1.893 0.459
O -0.332 -1.316 -0.518
F 1.063 1.890 1.816
SMILES: COC(=O)C(=O)C(F)(F)F

25
C10H12O3
C -1.960 -0.544 -0.070
H -2.997 -0.604 0.222
C 2.000 1.056 1.838
C -0.073 -1.320 -1.356
H -3.828 -3.452 -1.769
C 0.716 -0.329 -0.804
H 2.343 0.055 1.557
H -4.042 -1.710 -1.492
C 1.051 1.608 0.777
H -1.581 1.156 1.177
H 1.749 -0.232 -1.108
C 3.239 2.241 0.442
H 0.424 2.391 1.211
H 3.681 3.226 0.322
H -3.567 -2.777 -0.147
O -2.104 -2.446 -1.580
H 3.868 1.470 -0.021
C -3.463 -2.593 -1.218
O 3.070 1.983 1.808
O 1.954 2.207 -0.156
C -1.416 -1.436 -0.986
C 0.186 0.572 0.125
H 0.324 -2.016 -2.081
C -1.151 0.455 0.473
H 1.578 1.038 2.839
SMILES: COc1ccc([C@H]2COCO2)cc1

29
C11H14BrN3
H -0.112 1.603 2.398
H 2.639 0.170 -0.324
H 0.735 -2.188 -0.467
C 0.704 -0.585 -1.927
N -3.978 0.167 -0.866
H -2.337 2.088 2.338
C -3.083 0.715 -0.380
H -0.688 -0.899 1.054
C 2.186 -0.694 0.161
C -0.610 -0.006 -1.424
H 1.371 -1.003 2.136
C -1.963 1.391 0.273
H -2.726 0.392 2.053
C -0.572 0.817 -0.148
C 1.442 -1.490 -0.926
N -0.687 0.781 2.246
C -0.135 0.049 1.116
C 1.338 -0.244 1.354
H -1.308 -0.828 -1.237
H 1.382 0.213 -2.232
C -2.018 1.187 1.822
H 3.007 -1.300 0.544
Br 0.612 2.379 -0.392
H -1.052 0.594 -2.221
N 3.188 -2.932 -2.251
H 1.797 0.651 1.776
C 2.413 -2.306 -1.664
H -2.022 2.443 0.009
H 0.475 -1.165 -2.822
SMILES: N#C[C@H]1CC[C@H]2NC[C@H](C#N)[C@]2(Br)CC1